## Electron affinities of radicals, computed (isolated molecules, 298.15 K, ±0.02 eV)

| radical | anion | electron affinity (eV) |
| --- | --- | --- |
| [CH2]C(=O)NN1CCC(C(C)C)CC1=O | [CH2-]C(=O)NN1CCC(C(C)C)CC1=O | 1.889 |
| CC(=O)[N]N1CCC(C(C)C)CC1=O | CC(=O)[N-]N1CCC(C(C)C)CC1=O | 2.591 |
| CC(=O)NN1CCC(C(C)C)[CH]C1=O | CC(=O)NN1CCC(C(C)C)[CH-]C1=O | 1.961 |
| [CH2]C(=O)NN1CCC(C)CC1=O | [CH2-]C(=O)NN1CCC(C)CC1=O | 1.907 |
| CC(=O)[N]N1CCC(C)CC1=O | CC(=O)[N-]N1CCC(C)CC1=O | 2.533 |
| CC(=O)NN1CCC(C)[CH]C1=O | CC(=O)NN1CCC(C)[CH-]C1=O | 1.945 |
| [CH2]C(=O)NN1CCC(C2CC2)CC1=O | [CH2-]C(=O)NN1CCC(C2CC2)CC1=O | 1.845 |
| CC(=O)[N]N1CCC(C2CC2)CC1=O | CC(=O)[N-]N1CCC(C2CC2)CC1=O | 2.588 |
| CC(=O)NN1CCC(C2CC2)[CH]C1=O | CC(=O)NN1CCC(C2CC2)[CH-]C1=O | 1.985 |
| [CH2]C(=O)NN1CCC(C=O)CC1=O | [CH2-]C(=O)NN1CCC(C=O)CC1=O | 2.094 |
| CC(=O)[N]N1CCC(C=O)CC1=O | CC(=O)[N-]N1CCC(C=O)CC1=O | 2.777 |
| CC(=O)NN1CC[C](C=O)CC1=O | CC(=O)NN1CC[C-](C=O)CC1=O | 2.160 |
| CC(=O)NN1CCC(C=O)[CH]C1=O | CC(=O)NN1CCC(C=O)[CH-]C1=O | 2.337 |